# Conformers, computed (gas phase, atoms numbered as in the SMILES, hydrogens last, ±0.4 kJ/mol)

## N#CC(=O)/C=C/[C@H](O)CN

| conformer | shape | relative energy (kJ/mol) |
| --- | --- | --- |
| 1 | C2-C3-C5-C6 1°; C5-C6-C7-O8 4°; C6-C7-O8-H14 -161°; C6-C7-C9-N10 176°; C7-C9-N10-H17 82°; hydrogen bond O8-H···N10 2.16 Å | 0.00 |
| 2 | C2-C3-C5-C6 176°; C5-C6-C7-O8 2°; C6-C7-O8-H14 -89°; C6-C7-C9-N10 73°; C7-C9-N10-H17 161°; hydrogen bond O8-H···N10 2.13 Å | 8.38 |
| 3 | C2-C3-C5-C6 2°; C5-C6-C7-O8 -125°; C6-C7-O8-H14 -85°; C6-C7-C9-N10 69°; C7-C9-N10-H17 153°; hydrogen bond O8-H···N10 2.16 Å | 8.87 |
| 4 | C2-C3-C5-C6 -178°; C5-C6-C7-O8 -138°; C6-C7-O8-H14 -156°; C6-C7-C9-N10 170°; C7-C9-N10-H17 -158°; hydrogen bond O8-H···N10 2.11 Å | 14.38 |
| 5 | C2-C3-C5-C6 0°; C5-C6-C7-O8 3°; C6-C7-O8-H14 176°; C6-C7-C9-N10 179°; C7-C9-N10-H17 -69° | 14.43 |

## N#CC(=O)/C=C\[C@H](O)Cl

| conformer | shape | relative energy (kJ/mol) |
| --- | --- | --- |
| 1 | C2-C3-C5-C6 179°; C5-C6-C7-O8 31°; C6-C7-O8-H13 -50°; hydrogen bond O8-H···O4 1.76 Å | 0.00 |
| 2 | C2-C3-C5-C6 173°; C5-C6-C7-O8 -146°; C6-C7-O8-H13 176° | 1.63 |
| 3 | C2-C3-C5-C6 1°; C5-C6-C7-O8 -144°; C6-C7-O8-H13 176° | 6.86 |
| 4 | C2-C3-C5-C6 -165°; C5-C6-C7-O8 -80°; C6-C7-O8-H13 84°; hydrogen bond O8-H···O4 2.17 Å | 11.12 |
| 5 | C2-C3-C5-C6 -32°; C5-C6-C7-O8 -46°; C6-C7-O8-H13 166° | 11.68 |

## N#CC(=O)/C=C/[C@H](O)OC(F)(F)F

| conformer | shape | relative energy (kJ/mol) |
| --- | --- | --- |
| 1 | C2-C3-C5-C6 1°; C5-C6-C7-O8 -7°; C6-C7-O8-H17 171°; C6-C7-O9-C10 -150°; C7-O9-C10-F11 -172° | 0.00 |
| 2 | C2-C3-C5-C6 0°; C5-C6-C7-O8 133°; C6-C7-O8-H17 170°; C6-C7-O9-C10 -150°; C7-O9-C10-F11 -172° | 1.67 |
| 3 | C2-C3-C5-C6 1°; C5-C6-C7-O8 -14°; C6-C7-O8-H17 -61°; C6-C7-O9-C10 -148°; C7-O9-C10-F11 -178° | 4.39 |
| 4 | C2-C3-C5-C6 0°; C5-C6-C7-O8 -127°; C6-C7-O8-H17 174°; C6-C7-O9-C10 -152°; C7-O9-C10-F11 -53° | 4.41 |
| 5 | C2-C3-C5-C6 -178°; C5-C6-C7-O8 -7°; C6-C7-O8-H17 172°; C6-C7-O9-C10 -150°; C7-O9-C10-F11 -52° | 6.65 |

## N#CC(=O)/C=C/[C@H](O)c1ccc(N)cc1

| conformer | shape | relative energy (kJ/mol) |
| --- | --- | --- |
| 1 | C2-C3-C5-C6 0°; C5-C6-C7-O8 5°; C6-C7-O8-H19 -166°; C6-C7-C9-C10 -117°; C11-C12-N13-H22 -25° | 0.00 |
| 2 | C2-C3-C5-C6 -2°; C5-C6-C7-O8 137°; C6-C7-O8-H19 -178°; C6-C7-C9-C10 -104°; C11-C12-N13-H22 26° | 5.44 |
| 3 | C2-C3-C5-C6 -1°; C5-C6-C7-O8 -131°; C6-C7-O8-H19 -165°; C6-C7-C9-C10 -108°; C11-C12-N13-H22 158° | 5.55 |
| 4 | C2-C3-C5-C6 -179°; C5-C6-C7-O8 5°; C6-C7-O8-H19 -167°; C6-C7-C9-C10 64°; C11-C12-N13-H22 26° | 7.46 |

## N#CC(=O)/C=C\[C@H](O)c1ccc(N)cc1

| conformer | shape | relative energy (kJ/mol) |
| --- | --- | --- |
| 1 | C2-C3-C5-C6 171°; C5-C6-C7-O8 -147°; C6-C7-O8-H19 -170°; C6-C7-C9-C10 -108°; C11-C12-N13-H22 26° | 0.00 |
| 2 | C2-C3-C5-C6 169°; C5-C6-C7-O8 -146°; C6-C7-O8-H19 -171°; C6-C7-C9-C10 -108°; C11-C12-N13-H22 26° | 0.02 |
| 3 | C2-C3-C5-C6 174°; C5-C6-C7-O8 -149°; C6-C7-O8-H19 -171°; C6-C7-C9-C10 69°; C11-C12-N13-H22 -26° | 0.08 |
| 4 | C2-C3-C5-C6 169°; C5-C6-C7-O8 -145°; C6-C7-O8-H19 -170°; C6-C7-C9-C10 -104°; C11-C12-N13-H22 -25° | 0.29 |

## N#CC(=O)/C=C\CO

| conformer | shape | relative energy (kJ/mol) |
| --- | --- | --- |
| 1 | C2-C3-C5-C6 180°; C5-C6-C7-O8 180°; C6-C7-O8-H13 -179° | 0.00 |
| 2 | C2-C3-C5-C6 -166°; C5-C6-C7-O8 -70°; C6-C7-O8-H13 75°; hydrogen bond O8-H···O4 2.04 Å | 1.57 |
| 3 | C2-C3-C5-C6 0°; C5-C6-C7-O8 179°; C6-C7-O8-H13 -180° | 6.77 |
| 4 | C2-C3-C5-C6 8°; C5-C6-C7-O8 162°; C6-C7-O8-H13 -78° | 10.77 |
| 5 | C2-C3-C5-C6 -32°; C5-C6-C7-O8 -42°; C6-C7-O8-H13 151° | 12.05 |